## Isomers (calculated, gas phase, 298.15 K)

### C7H13FN2O2 (±0.2 kcal/mol)

isomer,relative enthalpy (kcal/mol)
CO/C(CCF)=N\CNC(C)=O,3.8
CO/C(CCF)=N/CNC(C)=O,0.0

### C14H21ClN4O3 (±0.9 kcal/mol)

isomer,relative enthalpy (kcal/mol)
CO[C@@H]1CCCC[C@@H]1Nc1ncc(NO)c(Cl)c1NC(C)=O,10.0
CNc1cc(Cl)nc(NO)c1C(=O)OCC[C@@H]1CCCCN1,0.0

### C9H9F3O (±0.2 kcal/mol)

isomer,relative enthalpy (kcal/mol)
C=C/C=C(/C(=O)CC=C)C(F)(F)F,1.0
C=C/C=C(\C(=O)CC=C)C(F)(F)F,0.0

### C6H9F3N2O2 (±0.2 kcal/mol)

isomer,relative enthalpy (kcal/mol)
CN(C)[C@@H]1NC(=O)[C@@H]1OC(F)(F)F,1.2
CN(C)[C@@H]1NC(=O)[C@H]1OC(F)(F)F,0.0

### C11H11F4N3O2S (±0.3 kcal/mol)

isomer,relative enthalpy (kcal/mol)
NC[C@@H]1[C@H](F)c2cnncc2SC[C@]1(C=O)OC(F)(F)F,1.2
NC[C@@H]1[C@H](F)c2cnncc2SC[C@@]1(C=O)OC(F)(F)F,0.9
NC[C@@H]1[C@@H](F)c2cnncc2SC[C@@]1(C=O)OC(F)(F)F,0.2
NC[C@@H]1[C@@H](F)c2cnncc2SC[C@]1(C=O)OC(F)(F)F,0.0

### C12H12BBrN6O4 (±0.3 kcal/mol)

isomer,relative enthalpy (kcal/mol)
C=C[C@@H]1OCC[C@@H](C#N)N1C(=O)COB(O)n1nc(C#N)nc1Br,1.1
C=C[C@@H]1OCC[C@H](C#N)N1C(=O)COB(O)n1nc(C#N)nc1Br,0.0

### C9H15NO (±0.2 kcal/mol)

isomer,relative enthalpy (kcal/mol)
C=C/C=C\N(C)CCC(C)=O,4.5
C=C/C=C/N(C)CCC(C)=O,0.0

### C6H9F3N2O3 (±0.2 kcal/mol)

isomer,relative enthalpy (kcal/mol)
N[C@@H]1CO[C@@H](OC(F)(F)F)[C@@H]1/C=N/O,1.3
N[C@@H]1CO[C@@H](OC(F)(F)F)[C@@H]1/C=N\O,0.7
N[C@@H]1CO[C@@H](OC(F)(F)F)[C@H]1/C=N\O,0.3
N[C@@H]1CO[C@@H](OC(F)(F)F)[C@H]1/C=N/O,0.0